A relaxed molecule, computed positions (Å). Atoms in no particular order

{"atoms": ["C", "H", "C", "C", "H", "S", "H", "C", "H", "H", "H", "C", "C", "C", "N", "C", "H", "H", "H", "H", "C", "H", "H", "H", "C", "C", "H", "C", "C", "H"],
 "positions": [[0.454, -4.223, 0.921], [-1.327, -3.616, -0.113], [-0.372, -3.294, 0.281], [-1.124, 4.572, -1.135], [-2.947, 2.495, -2.146], [-2.77, 4.834, -1.617], [-1.116, 2.506, -0.73], [0.021, -1.974, 0.14], [3.029, -2.148, 1.658], [2.337, -4.491, 1.918], [-0.64, -5.86, 0.43], [2.07, -2.465, 1.27], [1.708, -0.144, 0.516], [1.527, 2.246, 0.005], [0.03, -5.538, 1.109], [-3.461, 3.185, -1.481], [1.399, 4.294, -0.406], [2.574, 2.353, 0.266], [2.741, 0.033, 0.805], [-0.057, 0.769, -0.167], [0.982, 0.913, 0.101], [-0.636, -1.289, -0.378], [-0.545, 5.487, -1.162], [-3.406, 2.826, -0.454], [1.684, -3.789, 1.416], [-0.538, 3.419, -0.758], [0.776, -6.202, 1.229], [1.252, -1.524, 0.637], [0.856, 3.357, -0.378], [-4.502, 3.266, -1.779]]}

Bonds of each atom but hydrogen, with their lengths:
C1: C3 1.398, N15 1.394, C25 1.395
C3: C1 1.398, H2 1.082, C8 1.384
C4: S6 1.735, H23 1.083, C26 1.347
S6: C4 1.735, C16 1.793
C8: C3 1.384, H22 1.081, C28 1.402
C12: H9 1.082, C25 1.387, C28 1.398
C13: H19 1.087, C21 1.348, C28 1.458
C14: H18 1.084, C21 1.443, C29 1.353
N15: C1 1.394, H11 1.007, H27 1.006
C16: H5 1.087, S6 1.793, H24 1.089, H30 1.086
C21: C13 1.348, C14 1.443, H20 1.083
C25: C1 1.395, H10 1.082, C12 1.387
C26: C4 1.347, H7 1.081, C29 1.446
C28: C8 1.402, C12 1.398, C13 1.458
C29: C14 1.353, H17 1.083, C26 1.446

Double bonds: C4=C26, C13=C21, C14=C29
Aromatic bonds: C1:C3, C1:C25, C3:C8, C8:C28, C12:C25, C12:C28

SMILES: CS/C=C/C=C\C=C\c1ccc(N)cc1

Atoms in the order of the SMILES: C16, S6, C4, C26, C29, C14, C21, C13, C28, C8, C3, C1, N15, C25, C12